**Computed vibrations (gas phase, harmonic)**

NCc1ccc2cnc3c(c2c1)NCC3, C12H13N3:

Frequencies (harmonic, cm-1): 57, 88, 116, 138, 169, 207, 243, 272, 291, 318, 389, 438, 455, 464, 526, 547, 560, 598, 615, 672, 687, 712, 770, 802, 811, 826, 859, 885, 907, 912, 918, 957, 982, 997, 1027, 1062, 1075, 1082, 1117, 1166, 1179, 1190, 1198, 1230, 1238, 1280, 1287, 1316, 1328, 1337, 1349, 1384, 1422, 1428, 1442, 1454, 1488, 1500, 1509, 1526, 1557, 1611, 1629, 1658, 1682, 2985, 3012, 3041, 3049, 3114, 3122, 3157, 3166, 3186, 3196, 3505, 3578, 3595
Zero-point energy: 6.363 eV
Entropy at 298.15 K (vibrations below 60 cm^-1 counted as 60): 453.0 J/(mol K)
Rotational constants (GHz): 1.128, 0.431, 0.315

C[C@@](O)(CC=O)c1nc(OC(F)(F)F)no1, C7H7F3N2O4:

Frequencies (harmonic, cm-1): 21, 29, 61, 82, 101, 133, 147, 190, 204, 246, 266, 289, 315, 354, 378, 403, 445, 467, 517, 553, 571, 598, 628, 702, 714, 726, 786, 795, 809, 879, 932, 958, 961, 991, 1021, 1031, 1080, 1103, 1172, 1220, 1242, 1264, 1281, 1305, 1330, 1357, 1406, 1415, 1426, 1438, 1444, 1493, 1506, 1583, 1628, 1768, 2970, 3045, 3053, 3096, 3142, 3145, 3762
Zero-point energy: 4.214 eV
Entropy at 298.15 K (vibrations below 60 cm^-1 counted as 60): 509.2 J/(mol K)
Rotational constants (GHz): 1.217, 0.267, 0.253

CO[C@@H]1NCNc2ccccc21, C9H12N2O:

Frequencies (harmonic, cm-1): 63, 110, 118, 180, 209, 265, 324, 328, 382, 426, 472, 523, 539, 558, 597, 663, 716, 737, 764, 798, 817, 865, 914, 942, 961, 988, 1019, 1050, 1062, 1105, 1145, 1151, 1160, 1172, 1184, 1217, 1230, 1278, 1284, 1298, 1341, 1364, 1379, 1409, 1464, 1467, 1492, 1496, 1511, 1519, 1524, 1539, 1639, 1663, 2987, 3005, 3015, 3089, 3114, 3147, 3169, 3178, 3192, 3209, 3533, 3584
Zero-point energy: 5.557 eV
Entropy at 298.15 K (vibrations below 60 cm^-1 counted as 60): 413.5 J/(mol K)
Rotational constants (GHz): 1.644, 0.804, 0.572

CC[C@@]1(S(C)(=O)=O)C[C@@]2(S(N)(=O)=O)[C@@H](S(C)(=O)=O)CC[C@@]2(C)N1, C12H24N2O6S3:

Frequencies (harmonic, cm-1): 54, 59, 63, 81, 90, 111, 136, 145, 156, 174, 189, 200, 207, 210, 224, 226, 240, 243, 258, 261, 268, 291, 299, 308, 324, 338, 351, 356, 366, 391, 399, 406, 450, 470, 474, 500, 509, 525, 532, 548, 550, 584, 599, 610, 654, 678, 698, 719, 764, 774, 787, 816, 851, 869, 896, 912, 944, 960, 967, 969, 976, 980, 982, 1007, 1009, 1024, 1038, 1051, 1085, 1103, 1127, 1132, 1138, 1144, 1167, 1172, 1186, 1196, 1226, 1238, 1246, 1261, 1291, 1294, 1324, 1334, 1344, 1348, 1351, 1354, 1364, 1370, 1371, 1386, 1396, 1414, 1424, 1449, 1455, 1459, 1461, 1462, 1487, 1492, 1497, 1504, 1506, 1510, 1522, 1538, 1610, 3037, 3048, 3050, 3052, 3061, 3067, 3072, 3080, 3099, 3102, 3105, 3110, 3127, 3130, 3150, 3151, 3161, 3162, 3173, 3186, 3195, 3528, 3530, 3642
Zero-point energy: 10.467 eV
Entropy at 298.15 K (vibrations below 60 cm^-1 counted as 60): 666.6 J/(mol K)
Rotational constants (GHz): 0.318, 0.200, 0.165

CC[C@@]1(S(C)(=O)=O)C[C@]2(S(N)(=O)=O)[C@@H](S(C)(=O)=O)CC[C@@]2(C)N1, C12H24N2O6S3:

Frequencies (harmonic, cm-1): 33, 68, 73, 78, 114, 128, 157, 166, 174, 179, 194, 201, 214, 217, 231, 236, 244, 257, 272, 286, 291, 296, 310, 326, 330, 339, 346, 354, 360, 382, 410, 433, 440, 457, 480, 491, 517, 525, 538, 540, 554, 591, 613, 621, 663, 697, 720, 743, 751, 778, 790, 810, 830, 870, 886, 913, 931, 949, 964, 970, 974, 975, 981, 983, 999, 1013, 1025, 1042, 1054, 1096, 1119, 1124, 1145, 1151, 1162, 1172, 1184, 1189, 1199, 1214, 1240, 1257, 1281, 1296, 1305, 1308, 1321, 1336, 1341, 1346, 1348, 1350, 1362, 1372, 1387, 1416, 1426, 1449, 1456, 1458, 1472, 1476, 1491, 1499, 1504, 1514, 1519, 1522, 1524, 1533, 1561, 3053, 3057, 3062, 3067, 3069, 3080, 3084, 3088, 3093, 3120, 3125, 3132, 3134, 3163, 3166, 3168, 3169, 3187, 3192, 3203, 3208, 3479, 3528, 3616
Zero-point energy: 10.479 eV
Entropy at 298.15 K (vibrations below 60 cm^-1 counted as 60): 653.9 J/(mol K)
Rotational constants (GHz): 0.387, 0.169, 0.157

O=S(=O)(c1ccnnc1)N(C[C@@H]1CCCCNCC1)c1nc[nH]n1, C14H21N7O2S:

Frequencies (harmonic, cm-1): 18, 24, 32, 37, 51, 75, 81, 105, 138, 147, 169, 184, 210, 237, 247, 274, 288, 309, 311, 339, 345, 372, 377, 394, 402, 420, 448, 468, 478, 514, 519, 545, 577, 602, 663, 665, 683, 714, 758, 761, 765, 773, 795, 834, 842, 862, 872, 874, 892, 913, 956, 968, 993, 995, 1002, 1004, 1010, 1040, 1047, 1052, 1068, 1105, 1111, 1114, 1125, 1141, 1146, 1148, 1157, 1171, 1189, 1195, 1197, 1214, 1245, 1270, 1291, 1305, 1305, 1313, 1325, 1338, 1355, 1369, 1375, 1376, 1378, 1390, 1397, 1402, 1410, 1419, 1422, 1431, 1471, 1476, 1480, 1486, 1489, 1492, 1496, 1500, 1504, 1518, 1524, 1581, 1593, 1609, 2930, 3006, 3013, 3017, 3021, 3043, 3055, 3058, 3060, 3067, 3071, 3073, 3087, 3093, 3137, 3196, 3213, 3234, 3274, 3569, 3681
Zero-point energy: 10.091 eV
Entropy at 298.15 K (vibrations below 60 cm^-1 counted as 60): 635.7 J/(mol K)
Rotational constants (GHz): 0.455, 0.133, 0.122